Calculated conformers (isolated molecules, atoms numbered as in the SMILES, hydrogens last, from a machine-learned potential, ±0.4 kJ/mol)

**N[C@@H]1CN[C@H](OC(F)(F)F)C1**

| conformer | shape | ΔE (kJ/mol) |
| --- | --- | --- |
| 1 | H12-N1-C2-C3 -178°; N4-C5-O6-C7 144°; C5-O6-C7-F8 177° | 0.00 |
| 2 | H12-N1-C2-C3 55°; N4-C5-O6-C7 145°; C5-O6-C7-F8 56° | 1.14 |
| 3 | H12-N1-C2-C3 54°; N4-C5-O6-C7 148°; C5-O6-C7-F8 177° | 2.26 |
| 4 | H12-N1-C2-C3 64°; N4-C5-O6-C7 89°; C5-O6-C7-F8 -53° | 9.56 |
| 5 | H12-N1-C2-C3 174°; N4-C5-O6-C7 89°; C5-O6-C7-F8 -173° | 10.78 |

**N[C@@H]1CN[C@@]23CNCN[C@@H]2[C@@H](/C=N\O)CCO[C@@H]13**

| conformer | shape | ΔE (kJ/mol) |
| --- | --- | --- |
| 1 | H19-N1-C2-C3 172°; C10-C11-C12-N13 -151°; C12-N13-O14-H34 177°; N4 on C5 equatorial; C18 on C5 axial; C11 on C10 equatorial; hydrogen bond N9-H···O17 2.25 Å | 0.00 |
| 2 | H19-N1-C2-C3 -61°; C10-C11-C12-N13 -97°; C12-N13-O14-H34 -176°; N4 on C5 axial; C18 on C5 equatorial; C11 on C10 axial | 0.29 |
| 3 | H19-N1-C2-C3 67°; C10-C11-C12-N13 -150°; C12-N13-O14-H34 178°; N4 on C5 equatorial; C18 on C5 axial; C11 on C10 equatorial; hydrogen bond N9-H···O17 2.25 Å | 0.84 |
| 4 | H19-N1-C2-C3 -174°; C10-C11-C12-N13 -150°; C12-N13-O14-H34 178°; N4 on C5 axial; C18 on C5 equatorial; C11 on C10 axial | 1.18 |
| 5 | H19-N1-C2-C3 46°; C10-C11-C12-N13 -97°; C12-N13-O14-H34 -177°; N4 on C5 axial; C18 on C5 equatorial; C11 on C10 axial | 2.56 |

**N[C@@H]1CN[C@@H]2[C@H](C1)[C@H]2C(F)(F)F**

| conformer | shape | ΔE (kJ/mol) |
| --- | --- | --- |
| 1 | H13-N1-C2-C3 59°; C6-C8-C9-F10 35° | 0.00 |
| 2 | H13-N1-C2-C3 -178°; C6-C8-C9-F10 35° | 2.02 |
| 3 | H13-N1-C2-C3 -178°; C6-C8-C9-F10 156° | 11.00 |

**N[C@@H]1CN[C@H]2[C@@H](C1)[C@@H]2C(F)(F)F**

| conformer | shape | ΔE (kJ/mol) |
| --- | --- | --- |
| 1 | H13-N1-C2-C3 177°; C6-C8-C9-F10 -156° | 0.00 |
| 2 | H13-N1-C2-C3 -70°; C6-C8-C9-F10 85° | 4.69 |
| 3 | H13-N1-C2-C3 59°; C6-C8-C9-F10 -36° | 5.19 |
| 4 | H13-N1-C2-C3 -174°; C6-C8-C9-F10 84° | 7.15 |
| 5 | H13-N1-C2-C3 174°; C6-C8-C9-F10 -36° | 8.84 |